## Computed isomers (isolated molecules, 298.15 K)

### C11H16OS (±0.02 eV)

isomer	enthalpy above the lowest of these (eV)
CSC[C@H](O)CCc1ccccc1	0.000
COCCSCCc1ccccc1	0.666
C=CC/C=C/S[C@H](C=C)CC(C)=O	1.925
C=C[C@H](S/C=C\C1CCC1)C(C)=O	2.127

### C7H10O3 (±0.009 eV)

isomer	enthalpy above the lowest of these (eV)
C/C=C/C(=O)OCC(C)=O	0.000
C/C=C\C(=O)OCC(C)=O	0.079